# Computed bonds broken and formed (isolated molecules, 298.15 K, bond dissociation enthalpies in kJ/mol, ±2 kJ/mol)

NNc1ncc(Cl)[nH]1 + Cl -> Clc1cnc(Cl)[nH]1 + NN
Broken: C-N in NNc1ncc(Cl)[nH]1 381, Cl-H in Cl 431
Formed: C-Cl in Clc1cnc(Cl)[nH]1 412, N-H in NN 344
ΔH = 812 - 756 = 56 kJ/mol

O=S(=O)(CCc1ccccc1)NCF + CCl -> CCc1ccccc1 + O=S(=O)(CCl)NCF
Broken: C-C in O=S(=O)(CCc1ccccc1)NCF 346, C-Cl in CCl 350
Formed: C-C in CCc1ccccc1 324, C-Cl in O=S(=O)(CCl)NCF 344
ΔH = 696 - 668 = 28 kJ/mol